# Heats of reaction, computed (gas phase, 298.15 K, ±0.8 kcal/mol)

reaction	heat of reaction (kcal/mol)
CS(=O)(=O)CCCC(F)(F)F + ClCl = CS(=O)(=O)CCC(Cl)C(F)(F)F + Cl	-26.0
CS(=O)(=O)CCCC(F)(F)F + C = CC(F)(F)F + CCCS(C)(=O)=O	0.9
Cc1cccnc1Cc1ccccc1 + O[N+](=O)[O-] = Cc1c([N+](=O)[O-])ccnc1Cc1ccccc1 + O	-26.0
Cc1cccnc1Cc1ccccc1 + ClCl = Cc1cccnc1C(Cl)c1ccccc1 + Cl	-27.1
NC(=O)c1ccc2c(F)c[nH]c2c1 + O[N+](=O)[O-] = NC(=O)c1ccc2c(F)c[nH]c2c1[N+](=O)[O-] + O	-26.2
NC(=O)c1ccc2c(F)c[nH]c2c1 + O = N + O=C(O)c1ccc2c(F)c[nH]c2c1	-0.1
O=C(Cc1cnccn1)C1OCCCS1 + CO = COC(O)(Cc1cnccn1)C1OCCCS1	-14.4
O=C(Cc1cnccn1)C1OCCCS1 + ClCl = O=C(Cc1cncc(Cl)n1)C1OCCCS1 + Cl	-30.4
O=CC1CCC(Br)C1 + ClCl = O=CC1CC(Cl)C(Br)C1 + Cl	-30.2
O=CC1CCC(Br)C1 + OO = O=C(O)C1CCC(Br)C1 + O	-88.4
NC(=O)CC(=O)Nc1cccc(CO)c1 = NC(=O)CC(=O)Nc1cccc(C=O)c1 + [H][H]	13.6
NC(=O)CC(=O)Nc1cccc(CO)c1 + O = NC(=O)CC(=O)O + Nc1cccc(CO)c1	4.2